# Geometry and vibrations (computed, isolated molecules, Å, at the energy minimum)

## O=C(N[C@H]1C[C@]23CCCC[C@@H]2CNC[C@@H]13)c1ccno1, C15H21N3O2

41
O=C(N[C@H]1C[C@]23CCCC[C@@H]2CNC[C@@H]13)c1ccno1
H -1.352 -0.596 -0.593
C 0.509 2.256 -0.874
C 0.973 1.163 1.815
H 2.129 -0.167 -1.787
H 1.059 2.041 -2.957
H 0.610 -1.048 -2.066
C -1.099 2.215 -2.690
H -1.757 2.940 -2.204
H -0.395 2.647 -0.391
H -0.059 1.056 2.152
H -3.051 -5.438 3.196
H -1.015 0.079 -2.896
H 2.596 2.532 -0.276
H -1.279 2.298 -3.763
C 0.172 -2.379 1.718
O -1.614 -3.815 0.885
H 1.575 3.953 -0.108
C 0.408 0.738 -0.651
C 1.172 -0.449 -1.350
C 1.589 2.868 0.007
H 2.248 0.719 0.281
C -0.910 -3.371 1.943
H -1.660 1.048 -0.067
H -0.186 -2.479 -0.278
H 1.934 2.979 2.023
H 1.625 0.876 2.639
C -2.407 -4.787 2.629
N -2.571 -4.722 1.332
C 1.391 -1.076 0.068
H -0.992 -3.785 4.079
C 1.251 0.371 0.568
H 0.507 3.661 -2.536
O 0.817 -1.943 2.657
C -1.360 -3.947 3.083
H 2.362 -1.530 0.259
C 0.347 2.598 -2.342
C -1.488 0.802 -2.227
N 0.349 -2.012 0.433
C -1.092 0.445 -0.780
H -2.564 0.670 -2.352
N 1.226 2.589 1.419

Vibrational wavenumbers, cm⁻¹: 29, 30, 50, 70, 96, 134, 153, 164, 180, 225, 238, 267, 293, 317, 327, 380, 397, 416, 454, 468, 470, 502, 530, 540, 573, 592, 616, 637, 670, 700, 774, 790, 822, 827, 838, 840, 851, 870, 894, 918, 922, 927, 935, 935, 945, 962, 972, 998, 1005, 1032, 1039, 1060, 1078, 1086, 1102, 1120, 1125, 1160, 1165, 1167, 1183, 1185, 1215, 1231, 1234, 1241, 1255, 1266, 1272, 1287, 1299, 1304, 1318, 1337, 1349, 1358, 1363, 1367, 1376, 1385, 1398, 1410, 1439, 1468, 1478, 1491, 1493, 1494, 1504, 1505, 1515, 1525, 1535, 1554, 1651, 1740, 2956, 2988, 3009, 3023, 3025, 3028, 3040, 3043, 3058, 3067, 3070, 3072, 3073, 3082, 3094, 3104, 3123, 3256, 3296, 3561, 3633
Zero-point energy: 928.9 kJ/mol
Entropy at 298.15 K (vibrations below 60 cm^-1 counted as 60): 548.6 J/(mol K)
Rotational constants (GHz): 0.677, 0.200, 0.172

## O=C(N[C@H]1C[C@]23CCCC[C@H]2CNC[C@H]3CS1)c1ccncn1, C17H24N4OS

47
O=C(N[C@H]1C[C@]23CCCC[C@H]2CNC[C@H]3CS1)c1ccncn1
H -1.442 3.511 2.176
C -1.086 2.354 -0.298
H -1.990 4.276 0.032
C 5.827 -3.937 -0.142
N 1.704 -1.622 0.244
C -2.390 0.410 -2.109
C -2.181 3.237 0.306
H -3.347 0.658 -0.211
H -0.135 2.717 0.112
C -2.479 1.770 2.169
C -2.419 0.225 -0.593
S -0.581 -1.873 1.545
C 3.797 -2.769 0.102
H -2.510 1.730 3.259
H -0.455 1.156 2.105
N -2.291 3.151 1.755
H -3.158 2.979 -0.108
C -1.696 -0.586 2.190
H 0.871 0.845 -0.530
C -2.254 1.876 -2.501
C 5.082 -3.004 0.563
H -1.630 -0.585 3.277
C -1.042 2.505 -1.821
H -0.974 3.566 -2.074
C -1.396 0.813 1.659
H -3.162 2.414 -2.222
C 0.091 0.125 -0.265
N 5.347 -4.584 -1.207
C -1.217 0.870 0.126
N 3.292 -3.404 -0.959
O 3.316 -1.171 1.796
H 5.458 -2.476 1.425
H 1.161 -0.219 1.601
C 2.918 -1.772 0.813
H 1.501 -2.219 -0.545
H 6.840 -4.181 0.150
H -2.710 -0.880 1.915
C 4.099 -4.279 -1.557
H -2.160 1.969 -3.584
H -0.135 2.035 -2.210
H -0.081 -0.489 -1.150
H -1.558 -0.152 -2.540
H 3.696 -4.797 -2.417
H -3.460 1.446 1.813
C 0.682 -0.784 0.805
H -2.445 -0.840 -0.358
H -3.299 -0.014 -2.539

Vibrational wavenumbers, cm⁻¹: 20, 26, 35, 65, 80, 108, 136, 156, 163, 182, 191, 212, 254, 278, 286, 298, 338, 348, 359, 373, 385, 412, 418, 444, 465, 473, 480, 504, 536, 563, 596, 620, 631, 668, 691, 717, 722, 741, 767, 804, 816, 818, 855, 866, 880, 888, 894, 895, 927, 956, 963, 987, 1000, 1011, 1013, 1018, 1026, 1038, 1057, 1067, 1078, 1081, 1096, 1105, 1118, 1143, 1158, 1172, 1179, 1184, 1194, 1194, 1198, 1214, 1216, 1226, 1266, 1282, 1294, 1302, 1307, 1318, 1324, 1335, 1338, 1345, 1353, 1368, 1372, 1374, 1388, 1392, 1394, 1402, 1407, 1412, 1422, 1478, 1484, 1486, 1494, 1495, 1500, 1500, 1503, 1505, 1515, 1562, 1603, 1634, 1749, 2983, 3000, 3021, 3026, 3027, 3031, 3032, 3036, 3042, 3049, 3065, 3073, 3076, 3077, 3081, 3083, 3091, 3099, 3113, 3185, 3196, 3232, 3498, 3576
Zero-point energy: 1062.7 kJ/mol
Entropy at 298.15 K (vibrations below 60 cm^-1 counted as 60): 599.3 J/(mol K)
Rotational constants (GHz): 0.513, 0.115, 0.107

## O=C(N[C@H]1C[C@]23CCCC[C@@H]2CNC[C@@H]3CS1)c1ccncn1, C17H24N4OS

47
O=C(N[C@H]1C[C@]23CCCC[C@@H]2CNC[C@@H]3CS1)c1ccncn1
H 1.483 1.607 -1.372
H -2.233 -1.274 3.874
C -0.278 -1.804 -0.643
H 2.514 0.913 0.975
H -0.829 -1.087 -1.257
H -2.604 -2.564 1.814
H 1.376 -0.476 -0.280
C -0.068 -0.210 1.345
N 1.885 0.873 -3.421
H -0.145 -0.690 4.685
C -0.896 0.912 0.690
H 0.313 -0.011 -6.765
H -0.716 -3.500 0.598
C 0.223 0.974 3.587
C -1.264 -2.679 0.126
C 1.895 1.384 1.738
H 1.545 -0.459 2.719
C -0.082 0.636 -4.747
C -1.989 -1.890 1.213
C 0.731 0.248 -5.801
N 2.060 0.170 -5.691
H 3.640 0.434 -4.400
H -2.343 0.253 3.027
C 2.565 0.491 -4.501
H -0.319 -1.956 2.522
H 2.569 1.785 2.497
H -1.982 -3.132 -0.560
C -1.645 -0.529 3.336
O -1.476 1.402 -2.406
H 1.263 -1.809 0.851
H -1.516 1.396 1.445
H -0.859 2.817 -0.254
H -0.345 1.859 3.295
N -0.685 0.058 4.265
H -1.582 0.500 -0.049
N 0.480 1.623 -1.267
H 0.973 1.311 4.306
C -0.133 2.037 -0.015
C 0.671 -1.068 0.301
C 0.931 0.380 2.363
H -1.156 0.702 -4.820
C 0.558 0.942 -3.557
C -0.990 -1.181 2.122
C -0.255 1.352 -2.357
S 1.081 2.846 1.042
H 0.304 -2.418 -1.333
H -2.673 -1.167 0.763

Vibrational wavenumbers, cm⁻¹: 22, 31, 38, 78, 99, 116, 153, 154, 165, 185, 212, 241, 264, 283, 301, 315, 326, 367, 368, 371, 401, 410, 420, 431, 468, 481, 494, 511, 533, 576, 588, 609, 648, 654, 680, 708, 720, 744, 772, 803, 809, 817, 846, 854, 877, 887, 889, 913, 926, 956, 963, 975, 987, 988, 1008, 1011, 1025, 1036, 1048, 1064, 1076, 1081, 1096, 1109, 1117, 1122, 1156, 1164, 1176, 1179, 1193, 1195, 1211, 1219, 1229, 1240, 1252, 1276, 1287, 1297, 1305, 1317, 1322, 1324, 1332, 1340, 1353, 1366, 1372, 1375, 1381, 1387, 1394, 1397, 1409, 1411, 1420, 1477, 1480, 1488, 1491, 1497, 1497, 1500, 1505, 1509, 1518, 1544, 1602, 1633, 1734, 2954, 2979, 3005, 3016, 3026, 3032, 3036, 3041, 3050, 3055, 3065, 3069, 3073, 3079, 3083, 3089, 3094, 3103, 3116, 3184, 3196, 3231, 3498, 3594
Zero-point energy: 1062.5 kJ/mol
Entropy at 298.15 K (vibrations below 60 cm^-1 counted as 60): 589.5 J/(mol K)
Rotational constants (GHz): 0.457, 0.158, 0.136

## O=C(N[C@H]1C[C@H]2[C@H](CN[C@H]2CCC[C@H]2CCCN2)CS1)C1CCC1, C19H33N3OS

57
O=C(N[C@H]1C[C@H]2[C@H](CN[C@H]2CCC[C@H]2CCCN2)CS1)C1CCC1
H 3.188 4.073 -0.823
H 4.407 1.910 -2.407
H 1.708 0.633 3.600
C 2.186 1.940 -2.856
H 3.794 3.398 -3.151
C 0.053 -1.076 2.493
N -0.734 -0.849 3.715
N 0.299 2.788 0.240
C -0.669 -1.984 1.514
C 0.365 2.354 -1.046
H -0.664 -1.629 4.351
H -3.404 -3.953 -2.079
C 0.110 -2.173 0.216
N -2.392 -3.968 -2.070
C 2.914 3.079 -1.173
H 0.924 3.521 0.527
H -1.479 -0.776 -1.612
C 0.713 1.011 3.345
C 1.528 2.892 -1.838
H 3.055 2.361 -0.365
C -0.933 0.971 1.393
H -3.116 -1.306 -1.972
H -1.144 1.083 4.472
C -2.069 -1.615 -1.977
H -1.146 0.486 0.442
O -0.448 1.581 -1.530
H -1.659 -1.571 1.320
H 0.936 2.916 4.348
H -0.601 -1.838 -3.564
C -1.936 -2.906 -1.159
C -0.811 2.467 1.130
H -0.506 -4.188 -0.244
C 0.818 2.528 3.335
H -0.828 -2.957 1.988
H 1.209 3.815 -2.327
S -0.632 3.388 2.672
H 1.852 1.997 -3.888
C 3.548 2.571 -2.488
H 1.033 -1.527 2.717
H -2.653 -3.868 -4.157
C -0.504 -3.207 -0.723
H -2.220 -1.527 -4.157
H -2.584 -2.901 -0.282
H 0.199 -1.214 -0.300
C -1.915 -3.578 -3.411
H 1.700 2.831 2.769
H 1.131 -2.484 0.457
C -1.655 -2.052 -3.389
C -0.292 0.413 4.337
H 0.169 0.257 5.314
C 0.315 0.355 2.017
H -0.998 -4.121 -3.638
H 1.139 0.389 1.301
H 0.124 -3.299 -1.613
H -1.744 2.827 0.692
H -1.791 0.818 2.048
H 2.109 0.910 -2.514

Vibrational wavenumbers, cm⁻¹: 5, 16, 21, 29, 36, 45, 56, 89, 102, 108, 123, 135, 145, 164, 169, 193, 210, 257, 262, 269, 291, 296, 321, 358, 369, 391, 410, 434, 464, 478, 514, 541, 580, 600, 620, 653, 663, 694, 707, 708, 732, 746, 763, 787, 789, 806, 814, 830, 843, 855, 860, 881, 911, 914, 919, 920, 929, 939, 956, 965, 975, 990, 1002, 1004, 1014, 1040, 1048, 1052, 1067, 1069, 1075, 1082, 1095, 1102, 1116, 1127, 1133, 1138, 1149, 1154, 1178, 1202, 1208, 1215, 1220, 1228, 1238, 1241, 1247, 1249, 1252, 1258, 1260, 1266, 1277, 1283, 1292, 1298, 1302, 1311, 1320, 1322, 1325, 1329, 1333, 1348, 1351, 1358, 1365, 1370, 1371, 1388, 1406, 1408, 1415, 1421, 1447, 1470, 1471, 1487, 1488, 1489, 1492, 1495, 1500, 1507, 1515, 1517, 1520, 1528, 1532, 1727, 2928, 3012, 3014, 3021, 3025, 3029, 3042, 3043, 3049, 3052, 3052, 3053, 3057, 3060, 3063, 3063, 3066, 3069, 3072, 3075, 3080, 3090, 3091, 3093, 3112, 3112, 3121, 3123, 3130, 3144, 3517, 3566, 3625
Zero-point energy: 1344.6 kJ/mol
Entropy at 298.15 K (vibrations below 60 cm^-1 counted as 60): 687.7 J/(mol K)
Rotational constants (GHz): 0.240, 0.160, 0.112

## O=C(N[C@H]1C[C@H]2[C@H](CN[C@H]2CCC[C@@H]2CCCN2)CS1)C1CCC1, C19H33N3OS

57
O=C(N[C@H]1C[C@H]2[C@H](CN[C@H]2CCC[C@@H]2CCCN2)CS1)C1CCC1
H -3.401 -0.589 2.090
C 3.033 1.941 -0.366
C 0.123 0.919 -1.073
H -2.391 -3.384 -0.807
H -0.816 -3.129 0.935
C 1.112 1.753 -1.878
H 5.181 3.004 2.095
C -2.494 -2.532 2.143
H -2.128 3.426 -0.271
H -1.109 -6.760 1.326
C 4.038 2.892 0.236
H -2.926 -6.167 -0.104
H 5.818 3.904 -0.553
C -2.841 -1.239 1.411
C -1.636 2.782 -1.007
H -0.437 0.300 -1.776
C -0.822 3.696 -1.907
H -3.654 2.501 -1.773
H -0.913 -0.328 1.705
C -2.714 1.949 -1.710
H -0.856 -4.693 2.730
H -3.404 -3.003 2.520
H -1.473 4.301 -2.539
C -0.845 1.731 -0.216
H -1.123 -1.072 0.122
C -1.773 -3.551 1.281
C -1.626 -0.481 0.888
S 0.276 2.830 -3.058
H 3.573 3.857 0.440
H 2.075 3.521 -1.224
C -1.092 -5.734 0.964
H -0.233 4.385 -1.300
H 5.252 2.641 -1.664
N 2.001 2.538 -1.028
C 5.342 2.928 -0.617
H -3.797 0.526 -0.662
C -2.561 -4.025 0.056
N -1.546 -4.807 1.998
C 4.860 2.252 1.377
H -2.513 1.447 1.084
C 5.968 1.907 0.357
H -1.874 -2.297 3.014
H -0.074 -5.504 0.624
O 3.142 0.727 -0.301
H 6.998 2.079 0.659
H 0.707 0.255 -0.436
N -2.837 0.723 -0.901
C -2.087 -5.478 -0.174
H -1.624 -5.616 -1.149
H -2.404 1.698 -2.726
H -0.301 2.192 0.611
H -3.508 -1.468 0.575
C -1.999 0.867 0.301
H 5.856 0.890 -0.008
H 1.717 1.079 -2.487
H 4.388 1.420 1.892
H -3.628 -4.002 0.282

Vibrational wavenumbers, cm⁻¹: 12, 14, 23, 35, 40, 46, 56, 84, 97, 110, 118, 127, 151, 161, 182, 202, 208, 216, 255, 264, 279, 297, 299, 335, 377, 395, 422, 449, 456, 467, 522, 572, 576, 602, 611, 630, 641, 686, 699, 724, 744, 751, 762, 779, 782, 789, 812, 850, 863, 872, 881, 901, 910, 913, 924, 933, 938, 947, 955, 966, 984, 990, 1000, 1011, 1041, 1049, 1054, 1059, 1062, 1074, 1079, 1088, 1104, 1115, 1117, 1123, 1135, 1144, 1155, 1168, 1186, 1195, 1201, 1211, 1220, 1233, 1237, 1243, 1248, 1251, 1256, 1258, 1266, 1268, 1285, 1287, 1291, 1297, 1299, 1308, 1318, 1327, 1328, 1332, 1333, 1348, 1356, 1360, 1367, 1388, 1392, 1398, 1400, 1416, 1420, 1424, 1446, 1449, 1472, 1472, 1479, 1483, 1489, 1494, 1494, 1503, 1506, 1508, 1511, 1528, 1531, 1734, 2924, 2939, 2962, 3012, 3012, 3015, 3019, 3026, 3043, 3050, 3051, 3058, 3058, 3061, 3064, 3065, 3070, 3071, 3073, 3078, 3084, 3091, 3093, 3095, 3101, 3110, 3120, 3124, 3137, 3151, 3523, 3571, 3625
Zero-point energy: 1344.5 kJ/mol
Entropy at 298.15 K (vibrations below 60 cm^-1 counted as 60): 692.8 J/(mol K)
Rotational constants (GHz): 0.255, 0.108, 0.085

## O=C(N[C@H]1C[C@H]2[C@@H](CN[C@@H]2CCC[C@@H]2CCCN2)CS1)C1CCC1, C19H33N3OS

57
O=C(N[C@H]1C[C@H]2[C@@H](CN[C@@H]2CCC[C@@H]2CCCN2)CS1)C1CCC1
H 0.909 -3.871 -2.494
H 1.385 0.594 6.444
C 1.043 -3.011 -1.838
H -3.478 3.190 -6.167
H -0.018 -2.830 3.488
H -3.627 2.215 -3.049
H -2.098 2.455 -1.120
H -0.201 -3.976 -0.373
N -2.803 4.108 -3.095
H -1.265 -2.692 1.447
C -0.684 0.097 -0.991
C -1.579 0.614 -2.110
H -1.091 0.415 -0.027
C 0.687 -3.336 -0.389
C -2.632 2.655 -3.179
C 2.501 1.392 4.746
H 3.528 -0.128 3.425
C -2.738 3.536 -5.447
H 0.647 -1.160 -2.640
H 2.688 -1.460 5.922
C 1.472 -0.682 3.689
H 2.593 -2.146 2.817
C 0.295 -1.972 0.162
H -3.201 5.530 -4.599
O 0.355 -0.312 4.015
H 2.038 -4.982 0.057
C -2.151 2.378 -4.615
H 0.313 0.547 -1.073
H 1.619 1.909 4.380
H 2.091 -2.699 -1.903
H -1.188 0.288 -3.076
H -1.059 2.404 -4.633
H 2.671 -3.382 0.447
N 0.127 -1.913 -2.211
N 1.664 -1.766 2.883
C -0.536 -1.412 -0.987
S 1.192 -4.297 2.134
C 0.555 -2.662 2.574
H -0.683 -1.082 1.881
H 1.206 -1.364 0.248
C 2.417 0.779 6.161
H -2.569 0.158 -2.011
H 2.930 1.301 6.965
C -1.717 2.130 -2.091
C 3.091 -0.498 5.612
H -0.728 2.587 -2.215
H -1.956 4.048 -6.007
C 1.768 -3.996 0.436
C -3.369 4.475 -4.394
C -0.374 -2.062 1.517
H 3.382 2.018 4.620
H 4.168 -0.494 5.768
C 2.739 -0.020 4.170
H -1.539 -1.856 -0.932
H -4.447 4.314 -4.348
H -2.460 1.399 -4.979
H -1.881 4.525 -3.014

Vibrational wavenumbers, cm⁻¹: 12, 17, 23, 28, 39, 48, 54, 61, 66, 96, 105, 121, 138, 150, 164, 179, 191, 219, 242, 262, 276, 292, 308, 339, 372, 389, 418, 437, 460, 465, 473, 529, 550, 608, 622, 628, 654, 674, 694, 736, 738, 747, 752, 766, 777, 795, 819, 832, 850, 871, 875, 897, 911, 918, 927, 934, 942, 951, 966, 975, 981, 1003, 1015, 1035, 1045, 1049, 1054, 1067, 1072, 1076, 1084, 1104, 1111, 1115, 1122, 1135, 1144, 1147, 1154, 1160, 1168, 1186, 1196, 1201, 1214, 1222, 1234, 1242, 1247, 1250, 1258, 1266, 1268, 1270, 1276, 1285, 1292, 1293, 1299, 1306, 1320, 1323, 1333, 1338, 1344, 1346, 1352, 1359, 1367, 1370, 1386, 1390, 1400, 1407, 1419, 1426, 1464, 1467, 1472, 1475, 1484, 1486, 1490, 1490, 1494, 1505, 1505, 1507, 1511, 1521, 1526, 1734, 2972, 2987, 2996, 3002, 3004, 3008, 3022, 3026, 3033, 3037, 3039, 3048, 3048, 3057, 3060, 3062, 3064, 3070, 3071, 3078, 3083, 3084, 3093, 3097, 3098, 3107, 3118, 3120, 3138, 3151, 3473, 3534, 3623
Zero-point energy: 1342.4 kJ/mol
Entropy at 298.15 K (vibrations below 60 cm^-1 counted as 60): 707.6 J/(mol K)
Rotational constants (GHz): 0.283, 0.086, 0.069